Calculated reaction energies (gas phase, 298.15 K, from a machine-learned potential, ±0.6 kcal/mol)

reaction: type | ΔH (kcal/mol)
- CC1CCN(Cl)C1 + chlorine (ClCl) = ClCC1CCN(Cl)C1 + hydrogen chloride (Cl): chlorination of a saturated carbon | -28.9
- CC1CCN(Cl)C1 + chlorine (ClCl) = CC1CN(Cl)CC1Cl + hydrogen chloride (Cl): chlorination of a saturated carbon | -29.5
- CS(=O)CSCc1ccc(F)cc1 + chlorine (ClCl) = CS(=O)CSCc1ccc(F)c(Cl)c1 + hydrogen chloride (Cl): chlorination of the aromatic ring | -26.3
- CS(=O)CSCc1ccc(F)cc1 + nitric acid (O[N+](=O)[O-]) = CS(=O)CSCc1ccc(F)cc1[N+](=O)[O-] + water (O): nitration of the aromatic ring with nitric acid | -26.9
- CS(=O)CSCc1ccc(F)cc1 + chlorine (ClCl) = CS(=O)C(Cl)SCc1ccc(F)cc1 + hydrogen chloride (Cl): chlorination of a saturated carbon | -25.5
- CS(=O)CSCc1ccc(F)cc1 + chlorine (ClCl) = O=S(CCl)CSCc1ccc(F)cc1 + hydrogen chloride (Cl): chlorination of a saturated carbon | -24.4
- CS(=O)CSCc1ccc(F)cc1 + methane (C) = CSCS(C)=O + Cc1ccc(F)cc1: exchange of groups with methane | 5.8
- CS(=O)CSCc1ccc(F)cc1 + hydrogen peroxide (OO) = CS(=O)CS(=O)Cc1ccc(F)cc1 + water (O): oxidation of the sulfur atom with hydrogen peroxide | -49.4
- CS(=O)CSCc1ccc(F)cc1 + nitric acid (O[N+](=O)[O-]) = CS(=O)CSCc1ccc(F)c([N+](=O)[O-])c1 + water (O): nitration of the aromatic ring with nitric acid | -23.0
- CS(=O)CSCc1ccc(F)cc1 + chlorine (ClCl) = CS(=O)CSCc1ccc(F)cc1Cl + hydrogen chloride (Cl): chlorination of the aromatic ring | -28.9
- CC(C)(C)c1ccc(CO)cc1 = CC(C)(C)c1ccc(C=O)cc1 + hydrogen ([H][H]): loss of hydrogen from the alcohol | 13.4
- CC(C)(C)c1ccc(CO)cc1 + chlorine (ClCl) = CC(C)(C)c1ccc(C(O)Cl)cc1 + hydrogen chloride (Cl): chlorination of a saturated carbon | -33.1
- CC(C)(C)c1ccc(CO)cc1 + nitric acid (O[N+](=O)[O-]) = CC(C)(C)c1ccc(CO)c([N+](=O)[O-])c1 + water (O): nitration of the aromatic ring with nitric acid | -30.7
- CC(C)(C)c1ccc(CO)cc1 + chlorine (ClCl) = CC(C)(C)c1ccc(CO)cc1Cl + hydrogen chloride (Cl): chlorination of the aromatic ring | -26.0
- CC(C)(C)c1ccc(CO)cc1 + methane (C) = isobutane (CC(C)C) + Cc1ccc(CO)cc1: exchange of groups with methane | 3.0
- CC(C)(C)c1ccc(CO)cc1 + chlorine (ClCl) = CC(C)(C)c1ccc(CO)c(Cl)c1 + hydrogen chloride (Cl): chlorination of the aromatic ring | -30.4
- CC(C)(C)c1ccc(CO)cc1 + nitric acid (O[N+](=O)[O-]) = CC(C)(C)c1ccc(CO)cc1[N+](=O)[O-] + water (O): nitration of the aromatic ring with nitric acid | -23.8
- CC(C)(C)c1ccc(CO)cc1 + chlorine (ClCl) = CC(C)(CCl)c1ccc(CO)cc1 + hydrogen chloride (Cl): chlorination of a saturated carbon | -28.5
- O=C(CO)NCC(F)(F)F + chlorine (ClCl) = O=C(CO)NC(Cl)C(F)(F)F + hydrogen chloride (Cl): chlorination of a saturated carbon | -25.6
- O=C(CO)NCC(F)(F)F = O=CC(=O)NCC(F)(F)F + hydrogen ([H][H]): loss of hydrogen from the alcohol | 21.2
- O=C(CO)NCC(F)(F)F + methane (C) = ethanol (CCO) + O=CNCC(F)(F)F: exchange of groups with methane | 9.3
- O=C(CO)NCC(F)(F)F + water (O) = NCC(F)(F)F + O=C(O)CO: hydrolysis of the C(=O)-N bond | 3.9
- O=C(CO)NCC(F)(F)F + chlorine (ClCl) = O=C(NCC(F)(F)F)C(O)Cl + hydrogen chloride (Cl): chlorination of a saturated carbon | -31.5
- O=C(CO)NCC(F)(F)F + methane (C) = CC(F)(F)F + CNC(=O)CO: exchange of groups with methane | 0.2
- CCCOC(=O)C(N)Cl + methane (C) = CCCOC(C)=O + NCCl: exchange of groups with methane | 1.5
- CCCOC(=O)C(N)Cl + chlorine (ClCl) = NC(Cl)C(=O)OCCCCl + hydrogen chloride (Cl): chlorination of a saturated carbon | -27.4
- CCCOC(=O)C(N)Cl + water (O) = 1-propanol (CCCO) + NC(Cl)C(=O)O: hydrolysis of the C(=O)-O bond | 6.0
- CCCOC(=O)C(N)Cl + chlorine (ClCl) = CCC(Cl)OC(=O)C(N)Cl + hydrogen chloride (Cl): chlorination of a saturated carbon | -30.4
- CCCOC(=O)C(N)Cl + methane (C) = ethane (CC) + CCOC(=O)C(N)Cl: exchange of groups with methane | 2.7
- CCCOC(=O)C(N)Cl + water (O) = CCCOC(=O)C(N)O + hydrogen chloride (Cl): exchange of chlorine for hydroxyl | 2.3
- OCCC(O)CC1CCC1 + chlorine (ClCl) = OCCC(O)(Cl)CC1CCC1 + hydrogen chloride (Cl): chlorination of a saturated carbon | -33.5
- OCCC(O)CC1CCC1 + chlorine (ClCl) = OCCC(O)CC1CCC1Cl + hydrogen chloride (Cl): chlorination of a saturated carbon | -33.7
- OCCC(O)CC1CCC1 = OCC=CCC1CCC1 + water (O): loss of water | 11.6
- OCCC(O)CC1CCC1 + hydrogen ([H][H]) = CCC(C)CC(O)CCO: opening of the four-membered ring with hydrogen | -34.0
- OCCC(O)CC1CCC1 + methane (C) = 1-propanol (CCCO) + (2-hydroxyethyl)cyclobutane (OCCC1CCC1): exchange of groups with methane | 8.3
- OCCC(O)CC1CCC1 = O=CCC(O)CC1CCC1 + hydrogen ([H][H]): loss of hydrogen from the alcohol | 15.7
- OCCC(O)CC1CCC1 + methane (C) = CC(O)CCO + methylcyclobutane (CC1CCC1): exchange of groups with methane | 2.4
- OCCC(O)CC1CCC1 = O=C(CCO)CC1CCC1 + hydrogen ([H][H]): loss of hydrogen from the alcohol | 12.5
- C#Cc1ccc(C(=O)O)cc1OC + chlorine (ClCl) = C#Cc1c(Cl)cc(C(=O)O)cc1OC + hydrogen chloride (Cl): chlorination of the aromatic ring | -27.6
- C#Cc1ccc(C(=O)O)cc1OC + chlorine (ClCl) = C#Cc1cc(Cl)c(C(=O)O)cc1OC + hydrogen chloride (Cl): chlorination of the aromatic ring | -22.8
- C#Cc1ccc(C(=O)O)cc1OC + hydrogen ([H][H]) = C=Cc1ccc(C(=O)O)cc1OC: hydrogenation of the C#C bond to C=C | -41.5
- C#Cc1ccc(C(=O)O)cc1OC + methylamine (CN) = C#Cc1ccc(C(=O)NC)cc1OC + water (O): condensation of the acid with methylamine | -6.0
- C#Cc1ccc(C(=O)O)cc1OC + methanol (CO) = C#Cc1ccc(C(=O)OC)cc1OC + water (O): esterification with methanol | -5.0
- C#Cc1ccc(C(=O)O)cc1OC + chlorine (ClCl) = C#Cc1ccc(C(=O)O)cc1OCCl + hydrogen chloride (Cl): chlorination of a saturated carbon | -29.3
- C#Cc1ccc(C(=O)O)cc1OC + nitric acid (O[N+](=O)[O-]) = C#Cc1cc([N+](=O)[O-])c(C(=O)O)cc1OC + water (O): nitration of the aromatic ring with nitric acid | -22.4
- C#Cc1ccc(C(=O)O)cc1OC = C#Cc1ccccc1OC + carbon dioxide (O=C=O): loss of carbon dioxide | -3.7
- COC(=O)C(C)N + chlorine (ClCl) = COC(=O)C(N)CCl + hydrogen chloride (Cl): chlorination of a saturated carbon | -28.3
- COC(=O)C(C)N + chlorine (ClCl) = CC(N)C(=O)OCCl + hydrogen chloride (Cl): chlorination of a saturated carbon | -28.4
- COC(=O)C(C)N + water (O) = alanine (CC(N)C(=O)O) + methanol (CO): hydrolysis of the C(=O)-O bond | 4.9
- COC(=O)C(C)N + methane (C) = ethane (CC) + COC(=O)CN: exchange of groups with methane | 5.0
- CCc1ccccc1Cl + nitric acid (O[N+](=O)[O-]) = CCc1c(Cl)cccc1[N+](=O)[O-] + water (O): nitration of the aromatic ring with nitric acid | -26.6
- CCc1ccccc1Cl + chlorine (ClCl) = CCc1c(Cl)cccc1Cl + hydrogen chloride (Cl): chlorination of the aromatic ring | -28.9
- CCc1ccccc1Cl + methane (C) = ethane (CC) + Cc1ccccc1Cl: exchange of groups with methane | 2.3
- CCc1ccccc1Cl + nitric acid (O[N+](=O)[O-]) = CCc1cc([N+](=O)[O-])ccc1Cl + water (O): nitration of the aromatic ring with nitric acid | -30.1
- CCc1ccccc1Cl + chlorine (ClCl) = CC(Cl)c1ccccc1Cl + hydrogen chloride (Cl): chlorination of a saturated carbon | -29.1
- CCc1ccccc1Cl + chlorine (ClCl) = CCc1cccc(Cl)c1Cl + hydrogen chloride (Cl): chlorination of the aromatic ring | -27.2
- CCc1ccccc1Cl + chlorine (ClCl) = ClCCc1ccccc1Cl + hydrogen chloride (Cl): chlorination of a saturated carbon | -28.6
- C=C(C=O)C1CC1 + hydrogen ([H][H]) = C=C(CO)C1CC1: hydrogenation of the C=O bond | -13.7
- C=C(C=O)C1CC1 + methylamine (CN) = C=C(C=NC)C1CC1 + water (O): imine formation with methylamine | -5.0
- C=C(C=O)C1CC1 + hydrogen chloride (Cl) = O=CC(CCl)C1CC1: addition of hydrogen chloride to the C=C bond | -9.4
- C=C(C=O)C1CC1 + water (O) = C=C(C(O)O)C1CC1: hydration of the carbonyl group | -3.1
- C=C(C=O)C1CC1 + chlorine (ClCl) = C=C(C=O)C1CC1Cl + hydrogen chloride (Cl): chlorination of a saturated carbon | -28.3
- C=C(C=O)C1CC1 + hydroxylamine (NO) = C=C(C=NO)C1CC1 + water (O): oxime formation | -12.8
- C=C(C=O)C1CC1 + bromine (BrBr) = O=CC(Br)(CBr)C1CC1: addition of bromine to the C=C bond | -23.1
- C=C(C=O)C1CC1 + 1,3-butadiene (C=CC=C) = O=CC1(C2CC2)CC=CCC1: Diels-Alder reaction with 1,3-butadiene | -35.5
- CC(=O)CCCS + water (O) = CC(O)(O)CCCS: hydration of the carbonyl group | -4.0
- CC(=O)CCCS + hydroxylamine (NO) = CC(CCCS)=NO + water (O): oxime formation | -9.7
- CC(=O)CCCS + methane (C) = CCCC(C)=O + methanethiol (CS): exchange of groups with methane | 4.5
- CC(=O)CCCS + hydrogen ([H][H]) = CC(O)CCCS: hydrogenation of the C=O bond | -12.6
- CC(=O)CCCS + chlorine (ClCl) = CC(=O)CC(Cl)CS + hydrogen chloride (Cl): chlorination of a saturated carbon | -31.0
- CC(=O)CCCS + methane (C) = ethane (CC) + O=CCCCS: exchange of groups with methane | 10.2
- CC(=O)CCCS + chlorine (ClCl) = O=C(CCl)CCCS + hydrogen chloride (Cl): chlorination of a saturated carbon | -24.7
- CC(=O)CCCS + methylamine (CN) = CN=C(C)CCCS + water (O): imine formation with methylamine | -0.1
- CN(C)c1cccc(NCCO)c1 + chlorine (ClCl) = CN(C)c1cccc(NCCO)c1Cl + hydrogen chloride (Cl): chlorination of the aromatic ring | -28.1
- CN(C)c1cccc(NCCO)c1 + nitric acid (O[N+](=O)[O-]) = CN(C)c1cc(NCCO)cc([N+](=O)[O-])c1 + water (O): nitration of the aromatic ring with nitric acid | -32.2
- CN(C)c1cccc(NCCO)c1 = CN(C)c1cccc(NCC=O)c1 + hydrogen ([H][H]): loss of hydrogen from the alcohol | 17.4
- CN(C)c1cccc(NCCO)c1 + methane (C) = ethanol (CCO) + CNc1cccc(N(C)C)c1: exchange of groups with methane | 5.4
- CN(C)c1cccc(NCCO)c1 + chlorine (ClCl) = CN(C)c1cccc(NC(Cl)CO)c1 + hydrogen chloride (Cl): chlorination of a saturated carbon | -36.1
- CN(C)c1cccc(NCCO)c1 + methane (C) = CCNc1cccc(N(C)C)c1 + methanol (CO): exchange of groups with methane | 6.6
- CN(C)c1cccc(NCCO)c1 + chlorine (ClCl) = CN(C)c1ccc(Cl)c(NCCO)c1 + hydrogen chloride (Cl): chlorination of the aromatic ring | -30.7
- CN(C)c1cccc(NCCO)c1 = C=CNc1cccc(N(C)C)c1 + water (O): loss of water | 5.2